Calculated positions (Å) and forces (meV/Å, ±9), distorted molecules. Atoms in the order of the SMILES, hydrogens last

## C#CCCSC(=O)CCc1ccccc1

Energy above the relaxed shape: 158 meV

atom x y z Fx Fy Fz
C1 -3.809 -1.387 3.076 25 16 -24
C2 -3.008 -0.818 2.377 -15 -9 21
C3 -2.072 -0.112 1.505 4 -9 6
C4 -2.801 0.549 0.337 -10 11 -13
S5 -1.664 1.450 -0.733 -3 21 1
C6 -1.031 0.096 -1.678 -23 -33 -127
O7 -1.414 -1.042 -1.547 -2 -18 27
C8 0.060 0.492 -2.647 -759 -435 -2139
C9 1.329 -0.327 -2.371 -35 -47 -105
C10 1.832 -0.114 -0.969 -11 19 8
C11 1.546 -1.038 0.035 -10 1 25
C12 1.956 -0.813 1.346 -3 -7 -26
C13 2.659 0.341 1.668 9 -7 31
C14 2.953 1.268 0.673 11 21 -12
C15 2.542 1.040 -0.634 -5 7 -29
H16 -4.503 -1.896 3.696 -9 -4 7
H17 -1.332 -0.810 1.115 4 -7 -5
H18 -1.533 0.644 2.078 2 0 0
H19 -3.308 -0.198 -0.271 3 5 6
H20 -3.531 1.275 0.691 8 -6 -3
H21 -0.344 0.269 -3.755 861 496 2414
H22 0.265 1.559 -2.562 -33 -14 -85
H23 1.101 -1.381 -2.525 8 16 2
H24 2.092 -0.041 -3.095 -4 2 7
H25 0.991 -1.934 -0.214 1 -1 -2
H26 1.726 -1.540 2.112 1 -2 8
H27 2.981 0.516 2.685 -8 4 -9
H28 3.505 2.166 0.915 -3 -7 1
H29 2.774 1.765 -1.406 -3 -13 16

## CC#Cc1cc(C(C)=O)on1

Energy above the relaxed shape: 1176 meV

atom x y z Fx Fy Fz
C1 3.673 -1.956 -2.252 -253 4681 -1854
C2 2.532 -1.241 -1.621 1625 -1124 -886
C3 1.619 -0.659 -1.117 -1764 920 1512
C4 0.530 0.000 -0.390 3059 1267 -4329
C5 -0.395 -0.623 0.423 -712 2882 374
C6 -1.193 0.412 0.773 1215 2892 -2011
C7 -2.322 0.584 1.642 -844 1790 763
C8 -2.978 1.942 1.795 -2464 -1667 101
O9 -2.694 -0.347 2.282 -736 -2071 1093
O10 -0.797 1.599 0.131 176 -1178 -377
N11 0.352 1.331 -0.756 -1972 -3319 3646
H12 3.563 -1.893 -3.363 -150 -309 813
H13 3.718 -2.919 -1.957 423 -3000 1027
H14 4.604 -1.356 -2.085 -660 -870 288
H15 -0.467 -1.545 0.849 156 -2395 597
H16 -2.337 2.667 2.133 1806 1601 963
H17 -3.301 2.288 0.839 -321 217 -823
H18 -3.892 1.905 2.479 1416 -315 -898

## CC(=O)CC(=C=O)C[SiH3]

Energy above the relaxed shape: 929 meV

atom x y z Fx Fy Fz
C1 -1.953 1.466 1.395 -3256 1511 2716
C2 -1.682 0.493 0.389 -1173 -2258 -1951
O3 -2.418 -0.494 0.178 1746 1805 369
C4 -0.495 0.839 -0.461 -678 1972 -2552
C5 0.742 0.294 0.071 -2033 -3777 -550
C6 1.649 0.993 0.580 -571 159 -104
O7 2.390 1.699 1.045 3517 2800 1919
C8 0.846 -1.208 0.133 1050 -1912 16
Si9 1.481 -1.968 -1.511 1519 1190 1088
H10 -1.128 1.765 2.003 870 81 174
H11 -2.747 1.052 2.097 917 591 -822
H12 -2.382 2.423 0.970 508 -1088 152
H13 -0.639 0.405 -1.472 -147 214 408
H14 -0.417 1.991 -0.617 -254 -1914 426
H15 1.552 -1.556 0.924 -235 442 -506
H16 -0.060 -1.786 0.392 -128 926 -86
H17 0.720 -1.460 -2.591 -771 323 -962
H18 2.915 -1.505 -1.743 -680 -160 176
H19 1.528 -3.398 -1.513 -200 -903 88